# Conformers, calculated (isolated molecules, atoms numbered as in the SMILES, hydrogens last, machine-learned potential, ±0.004 eV)

## C=CC[C@H](C)O[N+](=O)[O-]

conformer: shape | relative energy (eV)
1: C1-C2-C3-C4 117°; C2-C3-C4-C5 -71°; C3-C4-O6-N7 -78°; C4-O6-N7-O8 -5° | 0.000
2: C1-C2-C3-C4 115°; C2-C3-C4-C5 -177°; C3-C4-O6-N7 -160°; C4-O6-N7-O8 -177° | 0.005
3: C1-C2-C3-C4 120°; C2-C3-C4-C5 -68°; C3-C4-O6-N7 -161°; C4-O6-N7-O8 -175° | 0.009
4: C1-C2-C3-C4 -119°; C2-C3-C4-C5 56°; C3-C4-O6-N7 -78°; C4-O6-N7-O8 -5° | 0.015
5: C1-C2-C3-C4 -118°; C2-C3-C4-C5 -174°; C3-C4-O6-N7 -159°; C4-O6-N7-O8 -176° | 0.018

18
C=CC[C@H](C)O[N+](=O)[O-] conformer 1, 0.000 eV
C -0.5833 -2.5916 -0.8953
C -0.5138 -1.2832 -1.1322
C -0.7894 -0.2253 -0.1097
C 0.4436 0.6267 0.1652
C 1.5201 -0.1105 0.9278
O 0.0938 1.7333 1.0387
N -0.5639 2.7932 0.4055
O -0.6958 2.7461 -0.7938
O -0.9124 3.6461 1.1720
H -0.8548 -2.9694 0.0818
H -0.3810 -3.3159 -1.6706
H -0.2442 -0.9364 -2.1245
H -1.1198 -0.6794 0.8259
H -1.5869 0.4258 -0.4704
H 0.8366 1.0396 -0.7619
H 1.8312 -0.9816 0.3551
H 2.3818 0.5305 1.0965
H 1.1380 -0.4480 1.8900

18
C=CC[C@H](C)O[N+](=O)[O-] conformer 2, 0.005 eV
C -1.7295 -0.8127 -2.2742
C -1.3808 0.0259 -1.3003
C -1.0077 -0.4121 0.0818
C 0.4419 -0.1094 0.4324
C 0.8365 -0.6225 1.7988
O 0.5102 1.3424 0.4009
N 1.8002 1.8641 0.2543
O 1.8215 3.0621 0.2889
O 2.7131 1.0886 0.1076
H -1.9829 -0.4533 -3.2606
H -1.7751 -1.8811 -2.1075
H -1.3460 1.0905 -1.4970
H -1.1513 -1.4890 0.1830
H -1.6456 0.0750 0.8233
H 1.1026 -0.4930 -0.3421
H 1.8595 -0.3452 2.0400
H 0.1670 -0.2210 2.5581
H 0.7664 -1.7094 1.8126

18
C=CC[C@H](C)O[N+](=O)[O-] conformer 3, 0.009 eV
C 0.7044 -2.6285 -1.0910
C 1.0913 -1.5795 -0.3683
C 0.8113 -0.1551 -0.7331
C 0.0022 0.5504 0.3465
C -1.4082 0.0235 0.4795
O -0.0149 1.9347 -0.0958
N -0.3300 2.8606 0.9046
O -0.4210 3.9807 0.4881
O -0.4592 2.4543 2.0339
H 0.9428 -3.6378 -0.7892
H 0.1460 -2.5004 -2.0090
H 1.6515 -1.7434 0.5465
H 0.2710 -0.1077 -1.6796
H 1.7503 0.3870 -0.8588
H 0.5291 0.5099 1.2984
H -1.3791 -1.0215 0.7825
H -1.9673 0.5833 1.2247
H -1.9202 0.0895 -0.4799

18
C=CC[C@H](C)O[N+](=O)[O-] conformer 4, 0.015 eV
C 1.4528 1.2976 -1.8585
C 0.4095 0.6121 -1.3949
C -0.2930 0.9242 -0.1103
C -0.2518 -0.2183 0.8995
C 1.1455 -0.6817 1.2423
O -0.8894 -1.4057 0.3510
N -2.2885 -1.3786 0.3666
O -2.8341 -0.4415 0.8973
O -2.7761 -2.3364 -0.1642
H 1.8561 2.1417 -1.3139
H 1.9246 1.0398 -2.7953
H 0.0298 -0.2285 -1.9647
H 0.1640 1.7968 0.3605
H -1.3379 1.1742 -0.3011
H -0.7959 0.0654 1.7973
H 1.7115 0.1586 1.6418
H 1.6599 -1.0487 0.3572
H 1.1130 -1.4708 1.9893

## C=CCCCO[N+](=O)[O-]

1: C1-C2-C3-C4 -116°; C2-C3-C4-C5 61°; C3-C4-C5-O6 63°; C4-C5-O6-N7 -177°; C5-O6-N7-O8 -3° | 0.000
2: C1-C2-C3-C4 -119°; C2-C3-C4-C5 65°; C3-C4-C5-O6 179°; C4-C5-O6-N7 179°; C5-O6-N7-O8 0° | 0.026
3: C1-C2-C3-C4 -119°; C2-C3-C4-C5 179°; C3-C4-C5-O6 65°; C4-C5-O6-N7 -178°; C5-O6-N7-O8 179° | 0.027
4: C1-C2-C3-C4 116°; C2-C3-C4-C5 175°; C3-C4-C5-O6 64°; C4-C5-O6-N7 -179°; C5-O6-N7-O8 -180° | 0.027
5: C1-C2-C3-C4 0°; C2-C3-C4-C5 -176°; C3-C4-C5-O6 -64°; C4-C5-O6-N7 179°; C5-O6-N7-O8 0° | 0.035

18
C=CCCCO[N+](=O)[O-] conformer 1, 0.000 eV
C 0.6819 2.2269 0.7026
C 0.2870 1.1903 1.4404
C 0.8058 -0.2047 1.2812
C -0.2846 -1.1858 0.8413
C -0.9034 -0.8350 -0.4927
O 0.1739 -0.9208 -1.4497
N -0.2064 -0.5601 -2.7442
O -1.3643 -0.2754 -2.9274
O 0.7038 -0.5872 -3.5244
H 1.4338 2.1090 -0.0670
H 0.2708 3.2148 0.8511
H -0.4718 1.3420 2.2022
H 1.6202 -0.2116 0.5569
H 1.2141 -0.5538 2.2316
H 0.1210 -2.1968 0.7972
H -1.0934 -1.1958 1.5753
H -1.6879 -1.5336 -0.7746
H -1.3005 0.1776 -0.4999

18
C=CCCCO[N+](=O)[O-] conformer 2, 0.026 eV
C -1.3395 -1.9126 1.4781
C -0.0624 -1.5948 1.2739
C 0.5321 -0.2474 1.5455
C 1.1089 0.4096 0.2893
C 0.0176 0.7200 -0.7094
O 0.6849 1.3468 -1.8230
N -0.1843 1.6932 -2.8624
O -1.3551 1.4395 -2.7183
O 0.3741 2.2145 -3.7861
H -2.0405 -1.1879 1.8717
H -1.7160 -2.9017 1.2629
H 0.6130 -2.3458 0.8756
H -0.2241 0.4026 1.9908
H 1.3368 -0.3475 2.2764
H 1.8435 -0.2509 -0.1741
H 1.6236 1.3320 0.5568
H -0.7196 1.4084 -0.2978
H -0.4929 -0.1779 -1.0498

18
C=CCCCO[N+](=O)[O-] conformer 3, 0.027 eV
C 3.1980 0.5436 -0.8344
C 2.2499 -0.2806 -0.3926
C 0.7812 -0.0290 -0.5257
C 0.0969 0.0678 0.8366
C -1.3873 0.3355 0.7409
O -1.9526 -0.8298 0.1043
N -3.3316 -0.7333 -0.1040
O -3.7917 -1.6976 -0.6466
O -3.8832 0.2716 0.2726
H 2.9448 1.4658 -1.3414
H 4.2465 0.3167 -0.7096
H 2.5382 -1.1982 0.1104
H 0.6187 0.8954 -1.0844
H 0.3197 -0.8373 -1.0960
H 0.2607 -0.8484 1.4066
H 0.5391 0.8835 1.4114
H -1.8445 0.4621 1.7199
H -1.6028 1.2121 0.1319

18
C=CCCCO[N+](=O)[O-] conformer 4, 0.027 eV
C -0.5024 1.1427 2.9946
C 0.0125 0.1055 2.3372
C -0.3269 -0.2541 0.9250
C 0.8917 -0.1457 0.0098
C 0.6242 -0.6158 -1.4011
O -0.3568 0.2983 -1.9353
N -0.7365 -0.0018 -3.2467
O -1.5489 0.7623 -3.6854
O -0.2230 -0.9601 -3.7707
H -1.2328 1.7926 2.5305
H -0.2110 1.3659 4.0105
H 0.7460 -0.5226 2.8329
H -0.7025 -1.2811 0.8869
H -1.1231 0.3946 0.5605
H 1.2505 0.8840 -0.0102
H 1.7055 -0.7589 0.4036
H 1.5170 -0.5802 -2.0215
H 0.2165 -1.6256 -1.4207

## C[C@H](F)O[N+](=O)[O-]

1: C1-C2-O4-N5 -166°; C2-O4-N5-O6 -174° | 0.000
2: C1-C2-O4-N5 -90°; C2-O4-N5-O6 4° | 0.155
3: C1-C2-O4-N5 59°; C2-O4-N5-O6 -176° | 0.179

11
C[C@H](F)O[N+](=O)[O-] conformer 1, 0.000 eV
C -0.5718 -1.2079 -0.9090
C -0.3612 0.1320 -0.2668
F -0.2426 1.1004 -1.2276
O 0.8581 0.0493 0.4344
N 1.0599 1.1182 1.3672
O 2.1451 1.0775 1.8602
O 0.1514 1.8830 1.5405
H 0.2746 -1.4462 -1.5477
H -1.4761 -1.1687 -1.5100
H -0.6791 -1.9741 -0.1462
H -1.1582 0.4366 0.4049

11
C[C@H](F)O[N+](=O)[O-] conformer 2, 0.155 eV
C 1.0908 0.7449 0.4196
C 0.5231 -0.3408 -0.4418
F 1.2078 -0.4238 -1.6116
O -0.8108 -0.0153 -0.8783
N -1.8190 -0.4555 -0.0077
O -1.4782 -0.9772 1.0269
O -2.9164 -0.2320 -0.4229
H 1.0511 1.6898 -0.1166
H 2.1239 0.5088 0.6631
H 0.5178 0.8198 1.3404
H 0.5099 -1.3188 0.0289

11
C[C@H](F)O[N+](=O)[O-] conformer 3, 0.179 eV
C -0.8405 0.9108 -0.4128
C -0.5190 -0.5595 -0.4048
F -1.2029 -1.2023 0.5845
O 0.8579 -0.9021 -0.3321
N 1.5782 -0.4352 0.8061
O 2.7388 -0.7073 0.7338
O 0.9663 0.1321 1.6687
H -0.6747 1.3634 0.5568
H -1.8879 1.0213 -0.6835
H -0.2333 1.4083 -1.1659
H -0.7829 -1.0295 -1.3508

## C[C@H](O[N+](=O)[O-])C(F)F

1: C1-C2-O3-N4 159°; C2-O3-N4-O5 2°; C1-C2-C7-F8 51° | 0.000
2: C1-C2-O3-N4 145°; C2-O3-N4-O5 171°; C1-C2-C7-F8 -64° | 0.031
3: C1-C2-O3-N4 147°; C2-O3-N4-O5 172°; C1-C2-C7-F8 173° | 0.065
4: C1-C2-O3-N4 -66°; C2-O3-N4-O5 -8°; C1-C2-C7-F8 173° | 0.098
5: C1-C2-O3-N4 -66°; C2-O3-N4-O5 -14°; C1-C2-C7-F8 16° | 0.180

14
C[C@H](O[N+](=O)[O-])C(F)F conformer 1, 0.000 eV
C 1.0215 -0.9478 -0.9665
C 0.1158 -0.3170 0.0652
O -1.0640 0.0859 -0.6559
N -2.2089 0.2682 0.1497
O -2.0885 0.1089 1.3398
O -3.1736 0.5660 -0.4881
C 0.7440 0.8988 0.7257
F 1.2091 1.7557 -0.2129
F 1.8043 0.4765 1.4594
H 0.5465 -1.8332 -1.3795
H 1.9574 -1.2347 -0.4931
H 1.2329 -0.2464 -1.7686
H -0.1595 -1.0210 0.8465
H 0.0631 1.4402 1.3784

14
C[C@H](O[N+](=O)[O-])C(F)F conformer 2, 0.031 eV
C -0.9817 -1.3638 -0.1695
C -0.0517 -0.1753 -0.2397
O 0.7004 -0.1659 0.9830
N 2.0472 0.2886 0.8639
O 2.5614 0.4262 1.9332
O 2.4966 0.4439 -0.2380
C -0.8096 1.1357 -0.3104
F -1.5282 1.1648 -1.4597
F 0.0590 2.1727 -0.3411
H -1.5958 -1.3990 -1.0660
H -0.4036 -2.2807 -0.0992
H -1.6323 -1.2942 0.7006
H 0.6248 -0.2341 -1.0883
H -1.4865 1.2813 0.5313

14
C[C@H](O[N+](=O)[O-])C(F)F conformer 3, 0.065 eV
C -0.0399 1.4969 0.7934
C 0.1239 0.0825 0.2857
O 0.4324 0.1788 -1.1104
N 1.2995 -0.8361 -1.6055
O 1.3904 -0.7982 -2.7953
O 1.8388 -1.5588 -0.8112
C -1.1460 -0.7300 0.4533
F -1.0122 -1.9310 -0.1559
F -2.1940 -0.0989 -0.1265
H 0.9042 2.0284 0.7164
H -0.7962 2.0222 0.2166
H -0.3465 1.4799 1.8383
H 0.9301 -0.4377 0.7971
H -1.3845 -0.8980 1.5039

14
C[C@H](O[N+](=O)[O-])C(F)F conformer 4, 0.098 eV
C -0.1720 -1.3507 0.6148
C -0.2024 0.1615 0.5885
O -1.2328 0.7043 -0.2615
N -1.0888 0.4690 -1.6377
O -0.0537 -0.0233 -2.0192
O -2.0441 0.8136 -2.2659
C 1.1674 0.7834 0.3478
F 1.0427 2.1181 0.1846
F 1.8898 0.5696 1.4805
H -1.1719 -1.7323 0.8068
H 0.4818 -1.6756 1.4214
H 0.1950 -1.7633 -0.3206
H -0.5316 0.5489 1.5523
H 1.7205 0.3766 -0.4917

## C[C@H](O[N+](=O)[O-])[S@](C)=O

1: C1-C2-O3-N4 155°; C2-O3-N4-O5 -5°; C1-C2-S7-C8 56° | 0.000
2: C1-C2-O3-N4 85°; C2-O3-N4-O5 2°; C1-C2-S7-C8 63° | 0.014
3: C1-C2-O3-N4 83°; C2-O3-N4-O5 2°; C1-C2-S7-C8 169° | 0.036
4: C1-C2-O3-N4 158°; C2-O3-N4-O5 -18°; C1-C2-S7-C8 -91° | 0.049
5: C1-C2-O3-N4 87°; C2-O3-N4-O5 -180°; C1-C2-S7-C8 -60° | 0.093

16
C[C@H](O[N+](=O)[O-])[S@](C)=O conformer 1, 0.000 eV
C 1.5303 0.3881 0.5873
C 0.5868 -0.3700 -0.3101
O 0.1358 0.5289 -1.3241
N -0.2866 -0.1024 -2.5353
O -0.1410 -1.2908 -2.6249
O -0.7315 0.6863 -3.3138
S -0.8708 -1.0739 0.5721
C -1.4751 0.4538 1.2934
O -0.2908 -1.8801 1.6717
H 2.4801 0.5382 0.0794
H 1.6963 -0.1997 1.4887
H 1.1227 1.3591 0.8567
H 1.0622 -1.2402 -0.7562
H -2.4116 0.2050 1.7855
H -1.6500 1.1833 0.5043
H -0.7567 0.8143 2.0252

16
C[C@H](O[N+](=O)[O-])[S@](C)=O conformer 2, 0.014 eV
C 0.4055 -1.0452 0.9630
C 0.7019 0.0533 -0.0223
O 0.0870 1.3005 0.3161
N 0.8467 2.0956 1.2237
O 1.9102 1.6641 1.5800
O 0.2887 3.1122 1.5060
S 0.0940 -0.2909 -1.7277
C -1.6605 -0.3505 -1.3580
O 0.5260 -1.6792 -2.0043
H 0.6834 -1.9993 0.5174
H 0.9861 -0.8940 1.8703
H -0.6515 -1.0620 1.2187
H 1.7721 0.1954 -0.1605
H -2.1609 -0.5114 -2.3093
H -1.8571 -1.1855 -0.6904
H -1.9715 0.5969 -0.9228

16
C[C@H](O[N+](=O)[O-])[S@](C)=O conformer 3, 0.036 eV
C -1.9468 -0.1357 0.1336
C -0.5002 0.2736 0.0062
O 0.2306 -0.6378 -0.8244
N 0.1069 -0.3733 -2.2115
O -0.5411 0.5878 -2.5401
O 0.6949 -1.1693 -2.8802
S 0.2653 0.2282 1.6695
C 1.9679 0.4140 1.1365
O 0.1129 -1.1383 2.2077
H -2.0036 -1.1344 0.5614
H -2.4723 0.5584 0.7881
H -2.4244 -0.1223 -0.8431
H -0.3734 1.2917 -0.3608
H 2.0697 1.3410 0.5737
H 2.5620 0.4636 2.0448
H 2.2516 -0.4471 0.5386

16
C[C@H](O[N+](=O)[O-])[S@](C)=O conformer 4, 0.049 eV
C 0.2402 -0.2244 1.8801
C 0.3003 0.2029 0.4347
O 0.5675 1.5934 0.4212
N 1.1515 2.0640 -0.8122
O 1.6493 1.2470 -1.5342
O 1.0949 3.2497 -0.8985
S -1.3521 0.0023 -0.3793
C -1.0473 -1.6781 -0.9391
O -1.3318 0.8690 -1.5768
H 1.2172 -0.1069 2.3434
H -0.0525 -1.2710 1.9493
H -0.4860 0.3763 2.4231
H 1.0507 -0.3300 -0.1450
H -1.9486 -2.0107 -1.4469
H -0.8442 -2.3244 -0.0864
H -0.2093 -1.6588 -1.6334

## C[C@H](O[N+](=O)[O-])[S@@](C)=O

1: C1-C2-O3-N4 168°; C2-O3-N4-O5 -2°; C1-C2-S7-C8 -96° | 0.000
2: C1-C2-O3-N4 84°; C2-O3-N4-O5 1°; C1-C2-S7-C8 -173° | 0.026
3: C1-C2-O3-N4 150°; C2-O3-N4-O5 -21°; C1-C2-S7-C8 60° | 0.031
4: C1-C2-O3-N4 88°; C2-O3-N4-O5 -1°; C1-C2-S7-C8 75° | 0.074
5: C1-C2-O3-N4 82°; C2-O3-N4-O5 5°; C1-C2-S7-C8 -79° | 0.084

16
C[C@H](O[N+](=O)[O-])[S@@](C)=O conformer 1, 0.000 eV
C 0.8751 -1.4988 0.5426
C 0.2899 -0.1139 0.4762
O -0.1383 0.1988 1.8069
N -0.4741 1.5616 1.9789
O -0.3302 2.2923 1.0287
O -0.8592 1.8056 3.0819
S -1.1940 -0.0911 -0.6381
C -0.2822 0.4755 -2.0800
O -1.5709 -1.4991 -0.8891
H 1.2243 -1.7930 -0.4448
H 0.1205 -2.2142 0.8569
H 1.7122 -1.5059 1.2370
H 0.9976 0.6375 0.1356
H 0.0516 1.4974 -1.9097
H 0.5563 -0.1925 -2.2697
H -0.9787 0.4398 -2.9132

16
C[C@H](O[N+](=O)[O-])[S@@](C)=O conformer 2, 0.026 eV
C -1.2924 -1.3933 -0.4122
C -0.2578 -0.3241 -0.1765
O 0.6466 -0.6541 0.8860
N 1.7269 -1.4870 0.4841
O 1.7838 -1.7972 -0.6766
O 2.4494 -1.7616 1.3945
S -1.0839 1.2122 0.4006
C 0.3800 2.2463 0.3429
O -1.9412 1.6062 -0.7402
H -1.7933 -1.6448 0.5213
H -0.8218 -2.2841 -0.8216
H -2.0281 -1.0227 -1.1232
H 0.2916 -0.0631 -1.0796
H 0.7739 2.2383 -0.6717
H 0.0575 3.2491 0.6102
H 1.1089 1.8799 1.0621

16
C[C@H](O[N+](=O)[O-])[S@@](C)=O conformer 3, 0.031 eV
C 1.7176 -0.6435 -0.0558
C 0.2852 -0.6167 0.4196
O -0.5552 -0.8849 -0.6911
N -1.7988 -1.5410 -0.3564
O -1.8520 -2.1271 0.6855
O -2.5940 -1.4391 -1.2381
S -0.2197 0.9877 1.1609
C 0.0663 2.0128 -0.2845
O -1.6901 0.8854 1.3053
H 1.8387 -0.0458 -0.9557
H 2.0134 -1.6662 -0.2769
H 2.3720 -0.2518 0.7220
H 0.0967 -1.3428 1.2075
H -0.3517 2.9845 -0.0352
H -0.4613 1.5808 -1.1316
H 1.1331 2.1076 -0.4755

16
C[C@H](O[N+](=O)[O-])[S@@](C)=O conformer 4, 0.074 eV
C -0.5732 -0.5201 -1.4994
C -0.6441 0.2192 -0.1847
O 0.5248 1.0042 0.0524
N 0.4605 2.3224 -0.4778
O -0.5369 2.6338 -1.0742
O 1.4507 2.9480 -0.2496
S -0.8310 -0.8995 1.2534
C 0.8572 -1.5095 1.3137
O -1.0184 -0.0461 2.4423
H -1.4205 -1.1969 -1.5954
H 0.3490 -1.0929 -1.5731
H -0.6070 0.1932 -2.3202
H -1.5260 0.8533 -0.1145
H 1.0997 -2.0294 0.3889
H 1.5282 -0.6738 1.4910
H 0.8869 -2.2059 2.1473